**Deprotonation enthalpies, calculated (isolated molecules, 298.15 K, from a machine-learned potential, ±0.02 eV)**

CC(=O)NN1CCOC(C(=O)O)C1:

ion formed: atom; deprotonation enthalpy (eV)
CC(=O)[N-]N1CCOC(C(=O)O)C1: N; 14.491
CC(=O)NN1CCOC(C(=O)[O-])C1: O; 14.561
CC(=O)NN1CCO[C-](C(=O)O)C1: C; 15.535
[CH2-]C(=O)NN1CCOC(C(=O)O)C1: C; 15.915

CC(=O)NN1CCOC(C(C)(C)C)C1:

CC(=O)[N-]N1CCOC(C(C)(C)C)C1: N; 15.236
[CH2-]C(=O)NN1CCOC(C(C)(C)C)C1: C; 16.074

CC(=O)NN1CCOC(C(C)=O)C1:

CC(=O)[N-]N1CCOC(C(C)=O)C1: N; 15.075
[CH2-]C(=O)C1CN(NC(C)=O)CCO1: C; 15.409
CC(=O)NN1CCO[C-](C(C)=O)C1: C; 15.459
[CH2-]C(=O)NN1CCOC(C(C)=O)C1: C; 15.917

CC(=O)NN1CCOC(C)C1:

CC(=O)[N-]N1CCOC(C)C1: N; 15.358
[CH2-]C(=O)NN1CCOC(C)C1: C; 16.109

CC(=O)NN1CCOC(CN)C1:

CC(=O)[N-]N1CCOC(CN)C1: N; 15.232
[CH2-]C(=O)NN1CCOC(CN)C1: C; 16.090
CC(=O)NN1CCOC(C[NH-])C1: N; 16.743

CC(=O)NN1CCOC(Cl)C1:

CC(=O)[N-]N1CCOC(Cl)C1: N; 15.107
[CH2-]C(=O)NN1CCOC(Cl)C1: C; 15.881

CC(=O)NN1CCOC(F)C1:

CC(=O)[N-]N1CCOC(F)C1: N; 15.118
[CH2-]C(=O)NN1CCOC(F)C1: C; 15.935

CC(=O)NN1CCOC(N(C)C)C1:

CC(=O)[N-]N1CCOC(N(C)C)C1: N; 15.237
[CH2-]C(=O)NN1CCOC(N(C)C)C1: C; 16.116

CC(=O)NN1CCOC(OC(C)=O)C1:

CC(=O)[N-]N1CCOC(OC(C)=O)C1: N; 15.109
[CH2-]C(=O)OC1CN(NC(C)=O)CCO1: C; 15.634
[CH2-]C(=O)NN1CCOC(OC(C)=O)C1: C; 15.975

CC(=O)NN1CCOC(S)C1:

CC(=O)NN1CCOC([S-])C1: S; 14.596
CC(=O)[N-]N1CCOC(S)C1: N; 15.067
[CH2-]C(=O)NN1CCOC(S)C1: C; 15.921

CC(=O)NN1CCOC([N+](=O)[O-])C1:

CC(=O)[N-]N1CCOC([N+](=O)[O-])C1: N; 15.002
CC(=O)NN1CCO[C-]([N+](=O)[O-])C1: C; 15.067
[CH2-]C(=O)NN1CCOC([N+](=O)[O-])C1: C; 15.828

CC(=O)OC1CN(C#N)CCO1:

[CH2-]C(=O)OC1CN(C#N)CCO1: C; 15.670